**Computed electron affinities of radicals (isolated molecules, 298.15 K, ±0.6 kcal/mol)**

radical: anion; electron affinity (kcal/mol)
C1=C(c2cccs2)c2ccccc2[N]1: c1csc(-c2c[n-]c3ccccc23)c1; 57.0